# Tautomers, calculated (gas phase, 298.15 K, ±0.3 to 1 kcal/mol)

tautomer A: tautomer B, ΔH (A to B) (kcal/mol), ΔG (A to B) (kcal/mol), B at equilibrium (%)
COC(=O)C1CCN([N+](=O)[O-])C1: COC(O)=C1CCN([N+](=O)[O-])C1, 27.1, 26.3, <1
CCCC(C)c1ccc(NC(CCOCCO)C2CCC2)nn1: CCCC(C)c1ccc(=NC(CCOCCO)C2CCC2)[nH]n1, 5.4, 5.2, <1
COc1ccn[nH]1: COc1cc[nH]n1, -2.7, -2.6, 99